**Molecules in contact, calculated (gas phase, best geometry found, against the relaxed molecules far apart, machine-learned potential, ±0.4 kJ/mol)**

pair: energy gained on contact (kJ/mol); closest contact
- CSC with CC(C)C: 10; H···H 2.45 Å
- O=CC[C@@H](O)Br with Br: 13; O···H 1.89 Å
- C=C(Cl)[C@@H]1CO1 with c1ccoc1: 16; H···O 2.60 Å
- C1CO1 with CBr: 17; O···H 2.30 Å
- CBCN with C#C: 21; N···H 2.21 Å
- OCCSCO with S: 21; O···H 2.28 Å
- FC=C=CS with CN: 23; H···N 2.13 Å
- Nc1cccs1 with C#N: 23; C···H 2.65 Å
- O=C[O-] with C=C: 29; O···H 2.30 Å
- Cl/C=C/[C@@H]1CO1 with NC=O: 34; O···H 1.97 Å
- Oc1ccccc1 with O=c1cccc[nH]1: 56; H···O 1.73 Å
- C[N+](C)(C)C with O=c1cc[nH]c(=O)[nH]1: 68; H···O 2.27 Å